# Computed deprotonation enthalpy by substituent (isolated molecules, 298.15 K, ±0.02 eV)

substituent: molecule, product, deprotonation enthalpy (eV)
- trifluoromethyl: CC(N)(O)C(F)(F)F, CC([NH-])(O)C(F)(F)F, 16.050
- difluoromethyl: CC(N)(O)C(F)F, CC([NH-])(O)C(F)F, 16.191
- hydroxymethyl: CC(N)(O)CO, CC([NH-])(O)CO, 16.218
- 4-fluorophenyl: CC(N)(O)c1ccc(F)cc1, CC([NH-])(O)c1ccc(F)cc1, 16.231
- 4-aminophenyl: CC(N)(O)c1ccc(N)cc1, CC([NH-])(O)c1ccc(N)cc1, 16.450